Calculated positions (Å), relaxed molecules. Atoms in no particular order

atom  x (Å)  y (Å)  z (Å)
C1    0.89   -0.40  -0.60
H2    0.85   -2.15  -1.78
H3    -1.69  0.56   -0.24
H4    0.01   -0.21  1.34
O5    1.37   1.30   0.93
H6    -0.59  1.86   -0.81
N7    -1.52  -2.73  0.34
C8    -0.86  1.22   0.03
C9    0.43   -1.61  -0.95
C10   -0.64  -2.24  -0.24
H11   0.99   1.91   1.57
C12   0.34   0.43   0.51
H13   1.70   0.04   -1.17
F14   -1.28  2.04   1.07

Bonds of each atom but hydrogen, with their lengths:
C1: C9 1.34, C12 1.49, H13 1.08
O5: H11 0.96, C12 1.41
N7: C10 1.16
C8: H3 1.09, H6 1.09, C12 1.51, F14 1.39
C9: C1 1.34, H2 1.08, C10 1.43
C10: N7 1.16, C9 1.43
C12: C1 1.49, H4 1.10, O5 1.41, C8 1.51
F14: C8 1.39

Double bond: C1=C9
Triple bond: N7#C10

SMILES: N#C/C=C\[C@@H](O)CF

Atoms in the order of the SMILES: N7, C10, C9, C1, C12, O5, C8, F14


atom  x (Å)  y (Å)  z (Å)
H1    1.49   0.72   1.01
C2    -0.59  -0.16  3.50
H3    -0.29  2.17   -2.71
H4    0.43   1.66   3.04
C5    -0.24  -2.00  2.03
C6    0.61   -1.23  1.24
H7    1.07   -3.24  -2.39
H8    1.39   -2.87  0.10
H9    2.19   -1.33  -0.20
C10   -0.22  3.78   -0.53
H11   -0.11  4.37   -1.43
C12   -0.92  0.28   -1.98
H13   -2.00  2.06   -2.27
H14   0.29   -1.98  -3.35
C15   0.85   0.09   1.62
C16   0.94   -2.16  -2.50
H17   -0.65  -2.01  -1.06
C18   0.25   0.64   2.75
H19   -0.43  -3.03  1.76
C20   -0.84  -1.48  3.17
H21   -0.41  4.33   0.38
H22   -1.14  1.94   0.22
C23   -0.65  2.39   -0.64
H24   1.92   -1.71  -2.69
F25   -1.16  0.35   4.60
O26   0.19   -0.16  -1.38
C27   1.22   -1.79  -0.01
O28   0.72   2.70   -0.40
H29   -1.50  -2.07  3.79
C30   0.34   -1.59  -1.24
O31   -1.76  -0.44  -2.46
C32   -0.99  1.78   -1.97

Bonds of each atom but hydrogen, with their lengths:
C2: C18 1.38, C20 1.38, F25 1.34
C5: C6 1.39, H19 1.08, C20 1.39
C6: C5 1.39, C15 1.39, C27 1.50
C10: H11 1.08, H21 1.08, C23 1.46, O28 1.44
C12: O26 1.34, O31 1.21, C32 1.50
C15: H1 1.09, C6 1.39, C18 1.39
C16: H7 1.09, H14 1.09, H24 1.09, C30 1.51
C18: C2 1.38, H4 1.08, C15 1.39
C20: C2 1.38, C5 1.39, H29 1.08
C23: C10 1.46, H22 1.09, O28 1.42, C32 1.50
F25: C2 1.34
O26: C12 1.34, C30 1.44
C27: C6 1.50, H8 1.10, H9 1.09, C30 1.53
O28: C10 1.44, C23 1.42
C30: C16 1.51, H17 1.09, O26 1.44, C27 1.53
O31: C12 1.21
C32: H3 1.09, C12 1.50, H13 1.09, C23 1.50

Double bond: C12=O31
Aromatic bonds: C2:C18, C2:C20, C5:C6, C5:C20, C6:C15, C15:C18

SMILES: C[C@@H](Cc1ccc(F)cc1)OC(=O)C[C@@H]1CO1

Atoms in the order of the SMILES: C16, C30, C27, C6, C5, C20, C2, F25, C18, C15, O26, C12, O31, C32, C23, C10, O28